Calculated deprotonation enthalpies (gas phase, 298.15 K, ±0.5 kcal/mol)

CC(C)c1cccc(CO)n1:

{"ion_formed": "CC(C)c1cccc(C[O-])n1", "atom": "O", "deprotonation_enthalpy_kcal_per_mol": 370.3}

O=C(O)C(Br)C[SiH3]:

{"ion_formed": "O=C(O)[C-](Br)C[SiH3]", "atom": "C", "deprotonation_enthalpy_kcal_per_mol": 354.8}

NC(=O)C1CCCC1C(N)=O:

{"ion_formed": "[NH-]C(=O)C1CCCC1C(N)=O", "atom": "N", "deprotonation_enthalpy_kcal_per_mol": 346.3}
{"ion_formed": "NC(=O)[C-]1CCCC1C(N)=O", "atom": "C", "deprotonation_enthalpy_kcal_per_mol": 359.0}

CCCOC(=O)NCC(=O)O:

{"ion_formed": "CCCOC(=O)NCC(=O)[O-]", "atom": "O", "deprotonation_enthalpy_kcal_per_mol": 332.4}
{"ion_formed": "CCCOC(=O)[N-]CC(=O)O", "atom": "N", "deprotonation_enthalpy_kcal_per_mol": 340.3}
{"ion_formed": "CCCOC(=O)N[CH-]C(=O)O", "atom": "C", "deprotonation_enthalpy_kcal_per_mol": 358.4}

OCC=CC1CC1:

{"ion_formed": "[O-]CC=CC1CC1", "atom": "O", "deprotonation_enthalpy_kcal_per_mol": 373.9}

CC(F)CC[N+](=O)[O-]:

{"ion_formed": "CC(F)C[CH-][N+](=O)[O-]", "atom": "C", "deprotonation_enthalpy_kcal_per_mol": 350.4}